Vibrations, calculated (isolated molecules, harmonic):

O=C(/C=C(/O)C1CC1)C[SiH3], C7H12O2Si

Vibrational wavenumbers, cm⁻¹: 30, 41, 65, 115, 130, 169, 196, 268, 276, 333, 392, 459, 519, 538, 581, 624, 670, 715, 755, 786, 809, 833, 846, 873, 916, 936, 946, 965, 968, 975, 1052, 1062, 1088, 1093, 1158, 1166, 1210, 1216, 1219, 1235, 1328, 1357, 1446, 1470, 1494, 1508, 1650, 1726, 2249, 2256, 2272, 3053, 3123, 3145, 3157, 3160, 3247, 3248, 3262, 3822
Zero-point energy: 455.8 kJ/mol
Entropy at 298.15 K (vibrations below 60 cm^-1 counted as 60): 447.9 J/(mol K)
Rotational constants (GHz): 2.449, 0.520, 0.481

COCC(C)(C)N1CN(/C=N/O)[C@H]2[C@H](F)[C@H](C(F)(F)F)C[C@@H]2[C@@H]1C, C15H25F4N3O2

Vibrational wavenumbers, cm⁻¹: 25, 38, 41, 45, 76, 83, 88, 104, 114, 127, 152, 155, 174, 191, 205, 235, 244, 253, 264, 282, 286, 304, 307, 311, 315, 331, 346, 362, 372, 378, 402, 434, 443, 465, 471, 493, 521, 531, 540, 557, 583, 605, 628, 677, 704, 735, 776, 801, 847, 881, 920, 931, 938, 960, 963, 968, 979, 991, 997, 1010, 1019, 1041, 1048, 1061, 1087, 1102, 1105, 1133, 1158, 1160, 1166, 1176, 1187, 1191, 1210, 1218, 1220, 1232, 1242, 1246, 1253, 1283, 1294, 1298, 1306, 1310, 1314, 1329, 1330, 1348, 1363, 1367, 1382, 1395, 1399, 1405, 1410, 1414, 1422, 1428, 1434, 1442, 1463, 1481, 1491, 1499, 1500, 1502, 1503, 1506, 1510, 1513, 1522, 1525, 1531, 1692, 2949, 2979, 2991, 2994, 3020, 3035, 3040, 3044, 3048, 3053, 3073, 3074, 3076, 3100, 3112, 3117, 3119, 3128, 3130, 3131, 3138, 3138, 3159, 3207, 3857
Zero-point energy: 1075.6 kJ/mol
Entropy at 298.15 K (vibrations below 60 cm^-1 counted as 60): 685.0 J/(mol K)
Rotational constants (GHz): 0.336, 0.142, 0.110

COCC(C)(C)N1CN(/C=N/O)[C@H]2[C@@H](F)[C@@H](C(F)(F)F)C[C@H]2[C@@H]1C, C15H25F4N3O2

Vibrational wavenumbers, cm⁻¹: 27, 37, 38, 48, 56, 74, 91, 122, 132, 143, 165, 174, 188, 192, 219, 223, 232, 234, 240, 254, 260, 281, 291, 295, 302, 307, 318, 334, 342, 359, 377, 405, 415, 452, 475, 502, 528, 537, 563, 581, 592, 612, 671, 696, 711, 775, 780, 845, 856, 859, 902, 932, 941, 947, 956, 969, 977, 990, 997, 1015, 1034, 1040, 1042, 1044, 1069, 1081, 1088, 1136, 1139, 1155, 1158, 1186, 1187, 1201, 1207, 1220, 1226, 1230, 1237, 1258, 1274, 1282, 1285, 1292, 1300, 1312, 1316, 1320, 1336, 1349, 1358, 1363, 1378, 1392, 1399, 1400, 1405, 1409, 1420, 1429, 1431, 1463, 1480, 1484, 1488, 1494, 1496, 1500, 1501, 1507, 1512, 1513, 1516, 1526, 1541, 1697, 2945, 2981, 2994, 3023, 3038, 3041, 3042, 3046, 3050, 3057, 3064, 3074, 3079, 3090, 3109, 3118, 3118, 3121, 3131, 3132, 3135, 3135, 3141, 3142, 3858
Zero-point energy: 1074.3 kJ/mol
Entropy at 298.15 K (vibrations below 60 cm^-1 counted as 60): 687.4 J/(mol K)
Rotational constants (GHz): 0.272, 0.187, 0.149

OC[C@H]1NCCC[C@H]1C[C@](O)(NCC1CCOCC1)B(O)O, C14H29BN2O5

Vibrational wavenumbers, cm⁻¹: 18, 30, 43, 46, 72, 75, 96, 109, 128, 134, 147, 171, 191, 211, 218, 235, 245, 253, 269, 305, 316, 323, 346, 369, 375, 394, 440, 445, 474, 479, 488, 498, 522, 543, 548, 591, 619, 626, 645, 657, 703, 718, 736, 775, 806, 822, 830, 832, 879, 882, 912, 929, 943, 962, 968, 999, 1002, 1011, 1012, 1023, 1031, 1040, 1051, 1070, 1085, 1100, 1105, 1118, 1123, 1146, 1150, 1162, 1169, 1174, 1181, 1194, 1206, 1224, 1239, 1253, 1262, 1268, 1275, 1290, 1297, 1307, 1322, 1326, 1335, 1338, 1349, 1357, 1364, 1376, 1383, 1386, 1389, 1396, 1400, 1410, 1414, 1420, 1426, 1432, 1456, 1462, 1475, 1483, 1488, 1490, 1502, 1502, 1508, 1512, 1514, 1516, 1525, 1529, 2970, 2975, 2978, 2991, 2993, 3006, 3020, 3024, 3028, 3029, 3033, 3037, 3042, 3052, 3068, 3075, 3077, 3079, 3083, 3089, 3094, 3108, 3110, 3498, 3535, 3697, 3800, 3810, 3852
Zero-point energy: 1189.7 kJ/mol
Entropy at 298.15 K (vibrations below 60 cm^-1 counted as 60): 654.9 J/(mol K)
Rotational constants (GHz): 0.626, 0.114, 0.109

OC[C@H]1NCCC[C@H]1C[C@@](O)(NCC1CCOCC1)B(O)O, C14H29BN2O5

Vibrational wavenumbers, cm⁻¹: 11, 22, 31, 54, 62, 78, 83, 97, 125, 135, 152, 181, 189, 208, 214, 217, 243, 258, 272, 284, 312, 336, 347, 351, 370, 376, 425, 445, 453, 465, 478, 480, 509, 550, 561, 578, 620, 627, 633, 683, 697, 747, 771, 801, 807, 822, 832, 854, 879, 883, 894, 914, 931, 970, 977, 996, 1005, 1007, 1017, 1018, 1021, 1041, 1057, 1069, 1075, 1085, 1102, 1116, 1126, 1132, 1138, 1142, 1162, 1178, 1185, 1197, 1202, 1204, 1227, 1229, 1253, 1268, 1277, 1284, 1297, 1300, 1312, 1314, 1319, 1333, 1350, 1356, 1362, 1378, 1383, 1387, 1389, 1399, 1402, 1406, 1413, 1417, 1423, 1425, 1445, 1475, 1478, 1483, 1489, 1490, 1498, 1501, 1502, 1508, 1511, 1514, 1519, 1525, 2933, 2963, 2972, 2974, 2981, 2993, 3019, 3024, 3026, 3029, 3039, 3042, 3049, 3063, 3069, 3076, 3083, 3090, 3091, 3098, 3108, 3108, 3110, 3496, 3538, 3796, 3801, 3832, 3851
Zero-point energy: 1188.3 kJ/mol
Entropy at 298.15 K (vibrations below 60 cm^-1 counted as 60): 660.0 J/(mol K)
Rotational constants (GHz): 0.291, 0.182, 0.142

C1CC[C@H]2CCO[C@H]2CSC1, C9H16OS

Vibrational wavenumbers, cm⁻¹: 66, 118, 185, 196, 200, 217, 271, 295, 347, 358, 409, 464, 522, 590, 664, 687, 730, 768, 799, 820, 877, 910, 928, 937, 963, 974, 1007, 1025, 1051, 1090, 1105, 1122, 1128, 1161, 1168, 1197, 1205, 1224, 1246, 1259, 1268, 1296, 1310, 1321, 1330, 1347, 1366, 1383, 1387, 1394, 1403, 1416, 1456, 1469, 1489, 1494, 1504, 1512, 1535, 3011, 3016, 3021, 3041, 3044, 3047, 3049, 3054, 3059, 3072, 3078, 3093, 3098, 3108, 3112, 3114
Zero-point energy: 633.9 kJ/mol
Entropy at 298.15 K (vibrations below 60 cm^-1 counted as 60): 416.0 J/(mol K)
Rotational constants (GHz): 1.652, 0.723, 0.558